Computed heats of reaction (gas phase, 298.15 K, ±3 kJ/mol):

reaction	type	ΔH (kJ/mol)
CSc1ccnc(C(C)=O)c1 + chlorine, ClCl → CSc1ccnc(C(C)=O)c1Cl + hydrogen chloride, Cl	chlorination of the aromatic ring	-82
CSc1ccnc(C(C)=O)c1 + hydrogen cyanide, C#N → CSc1ccnc(C(C)(O)C#N)c1	addition of hydrogen cyanide to the carbonyl group	-43